**Computed bonds broken and formed (gas phase, 298.15 K, bond dissociation enthalpies in kJ/mol, ±2 kJ/mol)**

OOCCCc1ccccc1 + bromine (BrBr) -> hydrogen bromide (Br) + OOCCC(Br)c1ccccc1; broken H-C in OOCCCc1ccccc1 370.3, Br-Br in bromine (BrBr) 192.5; formed H-Br in hydrogen bromide (Br) 364.7, C-Br in OOCCC(Br)c1ccccc1 248.9; ΔH 562.8 - 613.6 = -50.8 kJ/mol

CCCC(=O)CSC + hydrogen ([H][H]) -> CCCC(C)=O + methanethiol (CS); broken C-S in CCCC(=O)CSC 285.5, H-H in hydrogen ([H][H]) 435.4; formed C-H in CCCC(C)=O 403.3, S-H in methanethiol (CS) 360.3; ΔH 720.9 - 763.6 = -42.7 kJ/mol